Calculated electron affinities of radicals (isolated molecules, 298.15 K, machine-learned potential, ±0.03 eV)

radical	anion	electron affinity (eV)
COP(=O)(CC[CH]S(C)(=O)=O)OC	COP(=O)(CC[CH-]S(C)(=O)=O)OC	2.245
CC(=O)OOC(=O)C[CH]C(=O)O	CC(=O)OOC(=O)C[CH-]C(=O)O	2.374
[CH2]S(=O)(=O)CCCP(=O)(OC)OC	[CH2-]S(=O)(=O)CCCP(=O)(OC)OC	2.493
CC(C)(C)c1ccccc1C#CC1=C[N]N=C1C#C[Si](C)(C)C	CC(C)(C)c1ccccc1C#Cc1c[n-]nc1C#C[Si](C)(C)C	3.522
CC(=O)OOC(=O)CCC([O])=O	CC(=O)OOC(=O)CCC(=O)[O-]	4.012
NS(=O)(=O)C1(B(O)O)CC([N]S(=O)(=O)c2ccoc2)OC1F	NS(=O)(=O)C1(B(O)O)CC([N-]S(=O)(=O)c2ccoc2)OC1F	4.497
[NH]S(=O)(=O)C1(B(O)O)CC(NS(=O)(=O)c2ccoc2)OC1F	[NH-]S(=O)(=O)C1(B(O)O)CC(NS(=O)(=O)c2ccoc2)OC1F	4.580
NS(=O)(=O)C1(B([O])O)CC(NS(=O)(=O)c2ccoc2)OC1F	NS(=O)(=O)C1(B([O-])O)CC(NS(=O)(=O)c2ccoc2)OC1F	4.622